# Conformers (calculated, gas phase, atoms numbered as in the SMILES, hydrogens last, ±0.1 kcal/mol)

## C#CCOc1cccc(C(C)=O)c1

conformer	shape	relative energy (kcal/mol)
1	C2-C3-O4-C5 73°; C3-O4-C5-C6 178°; C8-C9-C10-C11 1°	0.00
2	C2-C3-O4-C5 -180°; C3-O4-C5-C6 -179°; C8-C9-C10-C11 0°	0.43
3	C2-C3-O4-C5 73°; C3-O4-C5-C6 177°; C8-C9-C10-C11 178°	0.50
4	C2-C3-O4-C5 73°; C3-O4-C5-C6 -2°; C8-C9-C10-C11 -180°	0.62
5	C2-C3-O4-C5 74°; C3-O4-C5-C6 -5°; C8-C9-C10-C11 1°	0.79

## N#CNC(=S)Nc1ccccc1

conformer	shape	relative energy (kcal/mol)
1	C2-N3-C4-S5 -176°; N3-C4-N6-C7 -178°; C4-N6-C7-C8 -31°	0.00
2	C2-N3-C4-S5 1°; N3-C4-N6-C7 3°; C4-N6-C7-C8 58°	2.35
3	C2-N3-C4-S5 -150°; N3-C4-N6-C7 23°; C4-N6-C7-C8 -137°	2.50
4	C2-N3-C4-S5 -1°; N3-C4-N6-C7 -179°; C4-N6-C7-C8 -139°	5.41

## O=C(Oc1ccccc1)n1cnnn1

conformer	shape	relative energy (kcal/mol)
1	O1-C2-O3-C4 -1°; C2-O3-C4-C5 58°; O1-C2-N10-C11 0°	0.00
2	O1-C2-O3-C4 0°; C2-O3-C4-C5 91°; O1-C2-N10-C11 180°	1.16
3	O1-C2-O3-C4 0°; C2-O3-C4-C5 -179°; O1-C2-N10-C11 -180°	2.25

## CC(=O)C/C=C/C=N/C(F)(F)F

conformer	shape	relative energy (kcal/mol)
1	C1-C2-C4-C5 -165°; C2-C4-C5-C6 133°; C5-C6-C7-N8 -180°; C7-N8-C9-F10 121°	0.00
2	C1-C2-C4-C5 -95°; C2-C4-C5-C6 117°; C5-C6-C7-N8 180°; C7-N8-C9-F10 2°	0.57
3	C1-C2-C4-C5 -167°; C2-C4-C5-C6 133°; C5-C6-C7-N8 -179°; C7-N8-C9-F10 -59°	1.01
4	C1-C2-C4-C5 83°; C2-C4-C5-C6 14°; C5-C6-C7-N8 -180°; C7-N8-C9-F10 176°	2.69

## CC(=O)C/C=C/C=N\C(F)(F)F

conformer	shape	relative energy (kcal/mol)
1	C1-C2-C4-C5 -169°; C2-C4-C5-C6 135°; C5-C6-C7-N8 -178°; C7-N8-C9-F10 179°	0.00
2	C1-C2-C4-C5 101°; C2-C4-C5-C6 -117°; C5-C6-C7-N8 -180°; C7-N8-C9-F10 61°	0.56
3	C1-C2-C4-C5 -121°; C2-C4-C5-C6 124°; C5-C6-C7-N8 178°; C7-N8-C9-F10 62°	0.58
4	C1-C2-C4-C5 83°; C2-C4-C5-C6 12°; C5-C6-C7-N8 178°; C7-N8-C9-F10 -61°	1.71

## CC(=O)C/C=C\C=N/C(F)(F)F

conformer	shape	relative energy (kcal/mol)
1	C1-C2-C4-C5 -170°; C2-C4-C5-C6 149°; C5-C6-C7-N8 177°; C7-N8-C9-F10 -179°	0.00
2	C1-C2-C4-C5 90°; C2-C4-C5-C6 -111°; C5-C6-C7-N8 177°; C7-N8-C9-F10 -61°	0.38
3	C1-C2-C4-C5 77°; C2-C4-C5-C6 82°; C5-C6-C7-N8 177°; C7-N8-C9-F10 -60°	0.58